# Bonds broken and formed, calculated (isolated molecules, 298.15 K, bond dissociation enthalpies in kcal/mol, ±0.5 kcal/mol)

COCc1nn[nH]n1 + Br → COCBr + c1nn[nH]n1; broken C-C in COCc1nn[nH]n1 108.8, Br-H in Br 87.2; formed C-Br in COCBr 69.3, C-H in c1nn[nH]n1 121.9; ΔH 196.0 - 191.2 = 4.8 kcal/mol